Proton affinity by substituent (computed, isolated molecules, 298.15 K, ±0.6 kcal/mol)

substituent	molecule	product	proton affinity (kcal/mol)
vinyl	C=CCOC(=O)c1cccc(S(C)(=O)=O)c1	C=CCOC(=[OH+])c1cccc(S(C)(=O)=O)c1	199.4
methylsulfonyl	CS(=O)(=O)COC(=O)c1cccc(S(C)(=O)=O)c1	CS(=O)(=O)COC(=[OH+])c1cccc(S(C)(=O)=O)c1	199.1
acetoxy	CC(=O)OCOC(=O)c1cccc(S(C)(=O)=O)c1	CC(=O)OCOC(=[OH+])c1cccc(S(C)(=O)=O)c1	206.1
tert-butyl	CC(C)(C)COC(=O)c1cccc(S(C)(=O)=O)c1	CC(C)(C)COC(=[OH+])c1cccc(S(C)(=O)=O)c1	201.0
trifluoromethyl	CS(=O)(=O)c1cccc(C(=O)OCC(F)(F)F)c1	CS(=O)(=O)c1cccc(C(=[OH+])OCC(F)(F)F)c1	190.1
hydroxy	CS(=O)(=O)c1cccc(C(=O)OCO)c1	CS(=O)(=O)c1cccc(C(=[OH+])OCO)c1	197.5
cyclopropyl	CS(=O)(=O)c1cccc(C(=O)OCC2CC2)c1	CS(=O)(=O)c1cccc(C(=[OH+])OCC2CC2)c1	201.1
hydroxymethyl	CS(=O)(=O)c1cccc(C(=O)OCCO)c1	CS(=O)(=O)c1cccc(C(=[OH+])OCCO)c1	200.7
carboxy	CS(=O)(=O)c1cccc(C(=O)OCC(=O)O)c1	CS(=O)(=O)c1cccc(C(=[OH+])OCC(=O)O)c1	196.2
nitro	CS(=O)(=O)c1cccc(C(=O)OC[N+](=O)[O-])c1	CS(=O)(=O)c1cccc(C(=[OH+])OC[N+](=O)[O-])c1	187.7
methoxy	COCOC(=O)c1cccc(S(C)(=O)=O)c1	COCOC(=[OH+])c1cccc(S(C)(=O)=O)c1	199.7
fluoro	CS(=O)(=O)c1cccc(C(=O)OCF)c1	CS(=O)(=O)c1cccc(C(=[OH+])OCF)c1	191.0